## Calculated bond lengths and angles (gas phase, atoms numbered as in the SMILES, hydrogens last)

### C=C(C)C(C)=O

bond: length (Å)
C1=C2: 1.338
C2-C3: 1.497
C2-C4: 1.493
C4-C5: 1.509
C4=O6: 1.216

angle: value (degrees)
C1-C2-C3: 123.2
C1-C2-C4: 121.0
C3-C2-C4: 115.8
C2-C4-C5: 119.7
C2-C4-O6: 119.5
C5-C4-O6: 120.8

### FC(F)/C=C(\CCl)C1CC1

bond: length (Å)
F1-C2: 1.366
C2-F3: 1.359
C2-C4: 1.489
C4=C5: 1.336
C5-C6: 1.498
C6-Cl7: 1.795
C5-C8: 1.484
C8-C9: 1.510
C9-C10: 1.504
C10-C8: 1.496

angle: value (degrees)
F1-C2-F3: 106.6
F1-C2-C4: 110.6
F3-C2-C4: 109.1
C2-C4-C5: 125.1
C4-C5-C6: 122.7
C4-C5-C8: 122.7
C6-C5-C8: 114.5
C5-C6-Cl7: 110.5
C5-C8-C9: 118.8
C5-C8-C10: 122.3
C9-C8-C10: 60.0
C8-C9-C10: 59.5
C9-C10-C8: 60.4

### O=[N+]([O-])[C@H]1CCN[C@H]1Cc1ccc2ncnnc2c1

bond: length (Å)
O1=N2: 1.225
N2-O3: 1.222
N2-C4: 1.495
C4-C5: 1.525
C5-C6: 1.553
C6-N7: 1.467
N7-C8: 1.452
C8-C9: 1.522
C9-C10: 1.508
C10:C11: 1.424
C11:C12: 1.369
C12:C13: 1.413
C13:N14: 1.354
N14:C15: 1.310
C15:N16: 1.365
N16:N17: 1.299
N17:C18: 1.362
C18:C19: 1.413
C8-C4: 1.550
C19:C10: 1.373
C18:C13: 1.410

angle: value (degrees)
O1-N2-O3: 124.6
O1-N2-C4: 117.5
O3-N2-C4: 117.7
N2-C4-C5: 110.9
N2-C4-C8: 108.3
C5-C4-C8: 102.8
C4-C5-C6: 104.9
C5-C6-N7: 107.6
C6-N7-C8: 105.2
N7-C8-C9: 112.6
N7-C8-C4: 105.5
C9-C8-C4: 116.9
C8-C9-C10: 112.9
C9-C10-C11: 120.5